Calculated positions (Å), a relaxed molecule. Atoms in no particular order

23
C8H14O
C 1.005 -0.863 -1.654
O 1.024 1.389 -0.036
C 0.232 0.534 0.297
H -0.675 -0.138 -2.901
H -0.846 -1.080 -0.595
H -0.266 -1.139 2.432
H 0.102 2.610 2.127
H -0.149 -2.556 -2.504
C -0.307 -0.074 2.653
H -1.588 2.364 2.592
H 0.553 -1.565 0.327
C 0.363 -0.436 -2.939
C 0.678 -1.890 -2.698
H -1.169 2.817 0.933
H -1.007 0.074 3.475
C 0.196 -0.820 -0.391
H 0.964 0.103 -3.653
C -0.860 2.226 1.793
H 2.046 -0.601 -1.537
C -0.747 0.753 1.439
H 1.493 -2.329 -3.254
H -1.719 0.376 1.107
H 0.680 0.248 2.987

Bonds of each atom but hydrogen, with their lengths:
C1: C12 1.499, C13 1.501, C16 1.500, H19 1.080
O2: C3 1.212
C3: O2 1.212, C16 1.519, C20 1.520
C9: H6 1.088, H15 1.090, C20 1.533, H23 1.091
C12: C1 1.499, H4 1.081, C13 1.507, H17 1.078
C13: C1 1.501, H8 1.079, C12 1.507, H21 1.080
C16: C1 1.500, C3 1.519, H5 1.093, H11 1.095
C18: H7 1.088, H10 1.090, H14 1.088, C20 1.519
C20: C3 1.520, C9 1.533, C18 1.519, H22 1.094

Double bond: O2=C3

SMILES: CC(C)C(=O)CC1CC1

Atoms in the order of the SMILES: C18, C20, C9, C3, O2, C16, C1, C13, C12